**Proton affinities of C=CC=Nc1cccs1, computed (gas phase, 298.15 K, ±0.5 kcal/mol)**

{"ion_formed": "C=CC=[NH+]c1cccs1", "atom": "N", "proton_affinity_kcal_per_mol": 221.3}